## Conformers (computed, isolated molecules, atoms numbered as in the SMILES, hydrogens last, machine-learned potential, ±0.4 kJ/mol)

### CC[C@@H]1CC[C@H](Br)[C@H](Br)C1

conformer: shape | ΔE (kJ/mol)
1: C1-C2-C3-C4 -174°; C2 on C3 equatorial; Br7 on C6 axial; Br9 on C8 equatorial | 0.00
2: C1-C2-C3-C4 -62°; C2 on C3 equatorial; Br7 on C6 axial; Br9 on C8 equatorial | 0.06
3: C1-C2-C3-C4 63°; C2 on C3 equatorial; Br7 on C6 axial; Br9 on C8 equatorial | 3.10
4: C1-C2-C3-C4 -178° | 25.90
5: C1-C2-C3-C4 53° | 29.42

### CC[C@@H]1CC[C@@H](Br)C[C@H]1C=O

1: C1-C2-C3-C4 -61°; C8-C9-C10-O11 -112°; C2 on C3 equatorial; Br7 on C6 equatorial; C10 on C9 equatorial | 0.00
2: C1-C2-C3-C4 66°; C8-C9-C10-O11 -117°; C2 on C3 equatorial; Br7 on C6 equatorial; C10 on C9 equatorial | 1.49
3: C1-C2-C3-C4 -168°; C8-C9-C10-O11 -101°; C2 on C3 equatorial; Br7 on C6 equatorial; C10 on C9 equatorial | 4.16
4: C1-C2-C3-C4 -171°; C8-C9-C10-O11 144°; C2 on C3 axial; Br7 on C6 axial; C10 on C9 axial | 6.88
5: C1-C2-C3-C4 -178°; C8-C9-C10-O11 80°; C2 on C3 equatorial; Br7 on C6 equatorial; C10 on C9 equatorial | 7.31

### CC[C@@H]1CC[C@H](Br)C[C@H]1C=O

1: C1-C2-C3-C4 -63°; C8-C9-C10-O11 107°; C2 on C3 equatorial; Br7 on C6 axial; C10 on C9 equatorial | 0.00
2: C1-C2-C3-C4 -168°; C8-C9-C10-O11 -101°; C2 on C3 equatorial; Br7 on C6 axial; C10 on C9 equatorial | 5.92
3: C1-C2-C3-C4 -165°; C8-C9-C10-O11 -4° | 19.89
4: C1-C2-C3-C4 -72°; C8-C9-C10-O11 120° | 20.28
5: C1-C2-C3-C4 -68°; C8-C9-C10-O11 120° | 21.37

### CC[C@@H]1CC[C@H](C#N)[C@@H](Br)C1

1: C1-C2-C3-C4 -62°; C2 on C3 axial; C7 on C6 equatorial; Br10 on C9 equatorial | 0.00
2: C1-C2-C3-C4 77°; C2 on C3 axial; C7 on C6 equatorial; Br10 on C9 equatorial | 15.60
3: C1-C2-C3-C4 -169° | 17.00
4: C1-C2-C3-C4 -58° | 17.94
5: C1-C2-C3-C4 -166° | 18.59

### CC[C@@H]1CC[C@H](C#N)[C@H](Br)C1

1: C1-C2-C3-C4 -63°; C2 on C3 equatorial; C7 on C6 axial; Br10 on C9 equatorial | 0.00
2: C1-C2-C3-C4 62°; C2 on C3 equatorial; C7 on C6 axial; Br10 on C9 equatorial | 3.07
3: C1-C2-C3-C4 -178° | 28.33
4: C1-C2-C3-C4 53° | 31.73
5: C1-C2-C3-C4 -169° | 32.54

### CC[C@@H]1CC[C@@H](C#N)[C@@H](C=O)C1

1: C1-C2-C3-C4 -174°; C6-C9-C10-O11 137°; C2 on C3 equatorial; C7 on C6 equatorial; C10 on C9 axial | 0.00
2: C1-C2-C3-C4 -175°; C6-C9-C10-O11 -11°; C2 on C3 axial; C7 on C6 axial; C10 on C9 equatorial | 3.92
3: C1-C2-C3-C4 -64°; C6-C9-C10-O11 -11°; C2 on C3 axial; C7 on C6 axial; C10 on C9 equatorial | 4.09
4: C1-C2-C3-C4 63°; C6-C9-C10-O11 6°; C2 on C3 equatorial; C7 on C6 equatorial; C10 on C9 axial | 7.08